Calculated reaction enthalpies from bond strengths (gas phase, 298.15 K, bond dissociation enthalpies in kJ/mol, ±2 kJ/mol)

CCC(=O)OCC(=O)OC + chlorine (ClCl) -> hydrogen chloride (Cl) + COC(=O)COC(=O)C(C)Cl
Broken: H-C in CCC(=O)OCC(=O)OC 392.5, Cl-Cl in chlorine (ClCl) 242.0
Formed: H-Cl in hydrogen chloride (Cl) 431.1, C-Cl in COC(=O)COC(=O)C(C)Cl 313.3
ΔH = 634.5 - 744.4 = -109.9 kJ/mol

CSc1ncco1 + chloromethane (CCl) -> dimethyl sulfide (CSC) + Clc1ncco1
Broken: S-C in CSc1ncco1 393.5, C-Cl in chloromethane (CCl) 349.7
Formed: S-C in dimethyl sulfide (CSC) 304.5, C-Cl in Clc1ncco1 416.4
ΔH = 743.2 - 720.9 = 22.3 kJ/mol